## Reaction enthalpies from bond strengths, computed (isolated molecules, 298.15 K, bond dissociation enthalpies in kJ/mol, machine-learned potential, ±2 kJ/mol)

C#CCCOC(=S)CC(=C)C + chlorine, ClCl -> C#CCCOC(=S)CCl + C=C(C)Cl
Broken: C-C in C#CCCOC(=S)CC(=C)C 366, Cl-Cl in chlorine, ClCl 242
Formed: C-Cl in C#CCCOC(=S)CCl 294, C-Cl in C=C(C)Cl 393
ΔH = 608 - 687 = -79 kJ/mol